Computed conformers (gas phase, atoms numbered as in the SMILES, hydrogens last, machine-learned potential, ±0.1 kcal/mol):

N#C[C@H]1CC[C@H]2[C@H](CC[C@H]3CCc4cn[nH]c43)[C@@H](O)NC[C@@H]2N1:

{"conformer": "1", "shape": "C6-C7-C8-C9 96°; C7-C8-C9-C10 140°; C8-C9-C10-C11 175°; C7-C18-O19-H43 169°; C2 on C3 axial; C7 on C6 equatorial; C21 on C22 equatorial; C5 on C6 equatorial; C8 on C7 equatorial; O19 on C18 equatorial; N23 on C22 equatorial; hydrogen bond N16-H···O19 2.02 Å", "relative_energy_kcal_per_mol": 0.00}
{"conformer": "2", "shape": "C6-C7-C8-C9 143°; C7-C8-C9-C10 175°; C8-C9-C10-C11 63°; C7-C18-O19-H43 173°; C2 on C3 axial; C7 on C6 equatorial; C21 on C22 equatorial; C5 on C6 equatorial; C8 on C7 equatorial; O19 on C18 equatorial; N23 on C22 equatorial", "relative_energy_kcal_per_mol": 1.80}
{"conformer": "3", "shape": "C6-C7-C8-C9 171°; C7-C8-C9-C10 -52°; C8-C9-C10-C11 -174°; C7-C18-O19-H43 169°; C2 on C3 axial; C7 on C6 equatorial; C21 on C22 equatorial; C5 on C6 equatorial; C8 on C7 equatorial; O19 on C18 equatorial; N23 on C22 equatorial", "relative_energy_kcal_per_mol": 2.16}
{"conformer": "4", "shape": "C6-C7-C8-C9 161°; C7-C8-C9-C10 -61°; C8-C9-C10-C11 -55°; C7-C18-O19-H43 173°; hydrogen bond N16-H···O19 2.13 Å", "relative_energy_kcal_per_mol": 4.77}
{"conformer": "5", "shape": "C6-C7-C8-C9 -45°; C7-C8-C9-C10 -62°; C8-C9-C10-C11 -173°; C7-C18-O19-H43 165°; hydrogen bond N16-H···O19 2.03 Å", "relative_energy_kcal_per_mol": 4.81}

N#C[C@H]1CC[C@H]2[C@H](CS[C@H]3CCCSC3)CC[C@H]21:

{"conformer": "1", "shape": "C6-C7-C8-S9 62°; C7-C8-S9-C10 103°; C8-S9-C10-C11 173°; S9 on C10 equatorial", "relative_energy_kcal_per_mol": 0.00}
{"conformer": "2", "shape": "C6-C7-C8-S9 -68°; C7-C8-S9-C10 161°; C8-S9-C10-C11 161°; S9 on C10 equatorial", "relative_energy_kcal_per_mol": 0.10}
{"conformer": "3", "shape": "C6-C7-C8-S9 179°; C7-C8-S9-C10 -177°; C8-S9-C10-C11 77°; S9 on C10 equatorial", "relative_energy_kcal_per_mol": 0.32}
{"conformer": "4", "shape": "C6-C7-C8-S9 177°; C7-C8-S9-C10 -68°; C8-S9-C10-C11 105°; S9 on C10 equatorial", "relative_energy_kcal_per_mol": 0.33}
{"conformer": "5", "shape": "C6-C7-C8-S9 174°; C7-C8-S9-C10 93°; C8-S9-C10-C11 81°; S9 on C10 equatorial", "relative_energy_kcal_per_mol": 0.41}

N#C[C@H]1CC[C@H]2[C@H](CS[C@@H]3CCCSC3)CC[C@H]21:

{"conformer": "1", "shape": "C6-C7-C8-S9 62°; C7-C8-S9-C10 175°; C8-S9-C10-C11 -83°; S9 on C10 axial", "relative_energy_kcal_per_mol": 0.00}
{"conformer": "2", "shape": "C6-C7-C8-S9 178°; C7-C8-S9-C10 -176°; C8-S9-C10-C11 -78°; S9 on C10 axial", "relative_energy_kcal_per_mol": 0.40}
{"conformer": "3", "shape": "C6-C7-C8-S9 174°; C7-C8-S9-C10 84°; C8-S9-C10-C11 -177°; S9 on C10 axial", "relative_energy_kcal_per_mol": 1.68}
{"conformer": "4", "shape": "C6-C7-C8-S9 -61°; C7-C8-S9-C10 179°; C8-S9-C10-C11 -156°; S9 on C10 axial", "relative_energy_kcal_per_mol": 1.70}
{"conformer": "5", "shape": "C6-C7-C8-S9 177°; C7-C8-S9-C10 -177°; C8-S9-C10-C11 90°; S9 on C10 axial", "relative_energy_kcal_per_mol": 3.62}

N#C[C@H]1CC[C@H]2[C@@H](CS[C@H]3CCCSC3)CC[C@@H]21:

{"conformer": "1", "shape": "C6-C7-C8-S9 -79°; C7-C8-S9-C10 -178°; C8-S9-C10-C11 -176°; S9 on C10 axial", "relative_energy_kcal_per_mol": 0.00}
{"conformer": "2", "shape": "C6-C7-C8-S9 -179°; C7-C8-S9-C10 -178°; C8-S9-C10-C11 80°; S9 on C10 axial", "relative_energy_kcal_per_mol": 0.05}
{"conformer": "3", "shape": "C6-C7-C8-S9 -80°; C7-C8-S9-C10 175°; C8-S9-C10-C11 79°; S9 on C10 axial", "relative_energy_kcal_per_mol": 0.20}
{"conformer": "4", "shape": "C6-C7-C8-S9 176°; C7-C8-S9-C10 67°; C8-S9-C10-C11 130°; S9 on C10 axial", "relative_energy_kcal_per_mol": 0.64}

N#C[C@H]1CC[C@H]2C[C@@]2(C(=O)[C@H](C#N)CNc2cccnc2)C1:

{"conformer": "1", "shape": "C7-C8-C9-O10 -5°; C8-C9-C11-C12 22°; C9-C11-C14-N15 79°; C11-C14-N15-C16 -74°; C14-N15-C16-C17 163°", "relative_energy_kcal_per_mol": 0.00}
{"conformer": "2", "shape": "C7-C8-C9-O10 -31°; C8-C9-C11-C12 -65°; C9-C11-C14-N15 -64°; C11-C14-N15-C16 -59°; C14-N15-C16-C17 -31°", "relative_energy_kcal_per_mol": 0.06}
{"conformer": "3", "shape": "C7-C8-C9-O10 -3°; C8-C9-C11-C12 26°; C9-C11-C14-N15 72°; C11-C14-N15-C16 -97°; C14-N15-C16-C17 14°", "relative_energy_kcal_per_mol": 0.47}
{"conformer": "4", "shape": "C7-C8-C9-O10 5°; C8-C9-C11-C12 25°; C9-C11-C14-N15 -66°; C11-C14-N15-C16 171°; C14-N15-C16-C17 19°; hydrogen bond N15-H···O10 2.19 Å", "relative_energy_kcal_per_mol": 1.66}
{"conformer": "5", "shape": "C7-C8-C9-O10 74°; C8-C9-C11-C12 -46°; C9-C11-C14-N15 -70°; C11-C14-N15-C16 -64°; C14-N15-C16-C17 -26°", "relative_energy_kcal_per_mol": 2.68}

N#C[C@H]1CC[C@@H]2C[C@]2(C(=O)[C@H](C#N)CNc2cccnc2)C1:

{"conformer": "1", "shape": "C7-C8-C9-O10 -146°; C8-C9-C11-C12 -115°; C9-C11-C14-N15 -65°; C11-C14-N15-C16 -65°; C14-N15-C16-C17 -19°", "relative_energy_kcal_per_mol": 0.00}
{"conformer": "2", "shape": "C7-C8-C9-O10 -156°; C8-C9-C11-C12 -91°; C9-C11-C14-N15 -51°; C11-C14-N15-C16 -50°; C14-N15-C16-C17 145°", "relative_energy_kcal_per_mol": 3.53}
{"conformer": "3", "shape": "C7-C8-C9-O10 -19°; C8-C9-C11-C12 -110°; C9-C11-C14-N15 -62°; C11-C14-N15-C16 -86°; C14-N15-C16-C17 16°", "relative_energy_kcal_per_mol": 3.63}
{"conformer": "4", "shape": "C7-C8-C9-O10 13°; C8-C9-C11-C12 -62°; C9-C11-C14-N15 -65°; C11-C14-N15-C16 -61°; C14-N15-C16-C17 -27°", "relative_energy_kcal_per_mol": 3.71}
{"conformer": "5", "shape": "C7-C8-C9-O10 -160°; C8-C9-C11-C12 -84°; C9-C11-C14-N15 68°; C11-C14-N15-C16 172°; C14-N15-C16-C17 167°; hydrogen bond N15-H···O10 2.12 Å", "relative_energy_kcal_per_mol": 6.59}